Calculated conformers of C[C@H]1CCC=C[C@H]1C1CC1 (gas phase, atoms numbered as in the SMILES, hydrogens last, ±0.4 kJ/mol)

conformer	shape	ΔE (kJ/mol)
1	C6-C7-C8-C9 -144°	0.0
2	C6-C7-C8-C9 -87°	0.0
3	C6-C7-C8-C9 42°	3.2
4	C6-C7-C8-C9 30°	5.6
5	C6-C7-C8-C9 72°	18.0